Calculated reaction thermochemistry (gas phase, 298.15 K, ±0.017 to 0.05 eV)

reaction	type	reaction enthalpy (eV)	ΔG (eV)	log10 K
CCc1cccc(S(C)=O)c1 + chlorine (ClCl) = CCc1cc(Cl)cc(S(C)=O)c1 + hydrogen chloride (Cl)	chlorination of the aromatic ring	-1.263	-1.241	21.0
N=CC(F)F + hydrogen ([H][H]) = NCC(F)F	hydrogenation of the C=N bond	-1.266	-0.888	15.0
COc1cc(O)cc(-c2ccccc2)n1 + nitric acid (O[N+](=O)[O-]) = COc1cc(O)cc(-c2ccccc2[N+](=O)[O-])n1 + water (O)	nitration of the aromatic ring with nitric acid	-1.163	-1.087	18.4
[C-]#[N+]C[Si](C)(C)C + chlorine (ClCl) = [C-]#[N+]C[Si](C)(C)CCl + hydrogen chloride (Cl)	chlorination of a saturated carbon	-1.089	-1.060	17.9
CC(=O)NCOC(=O)c1cccc(N(C)C)c1 + water (O) = acetic acid (CC(=O)O) + CN(C)c1cccc(C(=O)OCN)c1	hydrolysis of the C(=O)-N bond	0.131	0.058	-1.0
O=S(=O)(NCS)c1cccc(CO)c1 + nitric acid (O[N+](=O)[O-]) = O=[N+]([O-])c1cc(CO)cc(S(=O)(=O)NCS)c1 + water (O)	nitration of the aromatic ring with nitric acid	-1.219	-1.153	19.5
O=C(O)CPC1CCC1 + methanol (CO) = COC(=O)CPC1CCC1 + water (O)	esterification with methanol	-0.227	-0.167	2.8
Fc1ccc(CSCc2cccs2)cc1 + chlorine (ClCl) = Fc1ccc(CSCc2ccc(Cl)s2)cc1 + hydrogen chloride (Cl)	chlorination of the aromatic ring	-1.107	-1.079	18.2
NCCNC(=O)NCC=O + hydrogen cyanide (C#N) = N#CC(O)CNC(=O)NCCN	addition of hydrogen cyanide to the carbonyl group	-0.699	-0.232	3.9
CC(=O)Oc1cccc(NC(=O)CC2CC2)c1 + hydrogen ([H][H]) = CCCCC(=O)Nc1cccc(OC(C)=O)c1	opening of the three-membered ring with hydrogen	-1.549	-1.210	20.5
CC(=O)COC(c1nnns1)(C(F)(F)F)C1(C=O)CC1(N)O + chlorine (ClCl) = CC(=O)C(Cl)OC(c1nnns1)(C(F)(F)F)C1(C=O)CC1(N)O + hydrogen chloride (Cl)	chlorination of a saturated carbon	-1.141	-1.103	18.6